## Reaction enthalpies from bond strengths (computed, isolated molecules, 298.15 K, bond dissociation enthalpies in kcal/mol, from a machine-learned potential, ±0.6 kcal/mol)

O=CC=CC1CC1c1ccc(Cl)cc1 + chlorine, ClCl -> hydrogen chloride, Cl + O=CC=CC1CC1(Cl)c1ccc(Cl)cc1; broken H-C in O=CC=CC1CC1c1ccc(Cl)cc1 96.7, Cl-Cl in chlorine, ClCl 57.8; formed H-Cl in hydrogen chloride, Cl 103.0, C-Cl in O=CC=CC1CC1(Cl)c1ccc(Cl)cc1 79.6; ΔH 154.5 - 182.6 = -28.1 kcal/mol

O=[N+]([O-])C1CC1C=CCc1ccccc1 + hydrogen fluoride, F -> O=[N+]([O-])C1CC1C=CF + toluene, Cc1ccccc1; broken C-C in O=[N+]([O-])C1CC1C=CCc1ccccc1 90.8, F-H in hydrogen fluoride, F 136.3; formed C-F in O=[N+]([O-])C1CC1C=CF 124.1, C-H in toluene, Cc1ccccc1 89.5; ΔH 227.1 - 213.6 = 13.5 kcal/mol